**Acidities, calculated (isolated molecules, 298.15 K, ±0.02 eV)**

**C=CCNC=CCOC**

| ion formed | atom | deprotonation enthalpy (eV) |
| --- | --- | --- |
| C=CC[N-]C=CCOC | N | 15.686 |

**C=CCNC=CCc1ccccc1**

| ion formed | atom | deprotonation enthalpy (eV) |
| --- | --- | --- |
| C=CC[N-]C=CCc1ccccc1 | N | 15.831 |

**C=CCNC=COC**

| ion formed | atom | deprotonation enthalpy (eV) |
| --- | --- | --- |
| C=CC[N-]C=COC | N | 16.103 |

**C=CCNC=COC(F)(F)F**

| ion formed | atom | deprotonation enthalpy (eV) |
| --- | --- | --- |
| C=CC[N-]C=COC(F)(F)F | N | 15.501 |

**C=CCNC=COc1ccccc1**

| ion formed | atom | deprotonation enthalpy (eV) |
| --- | --- | --- |
| C=CC[N-]C=COc1ccccc1 | N | 15.772 |

**C=CCNC=CP(C)C**

| ion formed | atom | deprotonation enthalpy (eV) |
| --- | --- | --- |
| C=CC[N-]C=CP(C)C | N | 15.498 |

**C=CCNC=CS(C)=O**

| ion formed | atom | deprotonation enthalpy (eV) |
| --- | --- | --- |
| C=CC[N-]C=CS(C)=O | N | 15.140 |
| C=CCNC=CS([CH2-])=O | C | 16.172 |

**C=CCNC=C[SiH3]**

| ion formed | atom | deprotonation enthalpy (eV) |
| --- | --- | --- |
| C=CC[N-]C=C[SiH3] | N | 15.467 |

**C=CCNC=C[Si](C)(C)C**

| ion formed | atom | deprotonation enthalpy (eV) |
| --- | --- | --- |
| C=CC[N-]C=C[Si](C)(C)C | N | 15.582 |

**C=CCNC=Cc1ccc(C(F)(F)F)cc1**

| ion formed | atom | deprotonation enthalpy (eV) |
| --- | --- | --- |
| C=CC[N-]C=Cc1ccc(C(F)(F)F)cc1 | N | 14.994 |

**C=CCNC=Cc1ccc(C)cc1**

| ion formed | atom | deprotonation enthalpy (eV) |
| --- | --- | --- |
| C=CC[N-]C=Cc1ccc(C)cc1 | N | 15.427 |

**C=CCNC=Cc1ccccc1**

| ion formed | atom | deprotonation enthalpy (eV) |
| --- | --- | --- |
| C=CC[N-]C=Cc1ccccc1 | N | 15.378 |